Computed tautomeric equilibria (isolated molecules, 298.15 K, machine-learned potential, ±2 kJ/mol)

{"tautomer_a": "CC(=O)Nc1cccc(OCC(C)(C)C)c1", "tautomer_b": "C=C(O)Nc1cccc(OCC(C)(C)C)c1", "delta_h_a_to_b_kj_per_mol": 102.8, "delta_g_a_to_b_kj_per_mol": 105.4}
{"tautomer_a": "CC(=O)Nc1cccc(OCC(C)(C)C)c1", "tautomer_b": "CC(O)=Nc1cccc(OCC(C)(C)C)c1", "delta_h_a_to_b_kj_per_mol": 44.4, "delta_g_a_to_b_kj_per_mol": 46.5}
{"tautomer_a": "CC(=O)C1CCC(C(C)(C)C)CC1", "tautomer_b": "CC(O)=C1CCC(C(C)(C)C)CC1", "delta_h_a_to_b_kj_per_mol": 49.1, "delta_g_a_to_b_kj_per_mol": 49.9}
{"tautomer_a": "CC(=O)C1CCC(C(C)(C)C)CC1", "tautomer_b": "C=C(O)C1CCC(C(C)(C)C)CC1", "delta_h_a_to_b_kj_per_mol": 46.9, "delta_g_a_to_b_kj_per_mol": 49.9}
{"tautomer_a": "C=CCNC(=O)C(N)NC(C)=O", "tautomer_b": "C=CCNC(O)=C(N)N=C(C)O", "delta_h_a_to_b_kj_per_mol": 142.5, "delta_g_a_to_b_kj_per_mol": 144.7}
{"tautomer_a": "C=CCNC(=O)C(N)NC(C)=O", "tautomer_b": "C=CCNC(O)C(=N)NC(=C)O", "delta_h_a_to_b_kj_per_mol": 170.3, "delta_g_a_to_b_kj_per_mol": 176.1}
{"tautomer_a": "C=CCNC(=O)C(N)NC(C)=O", "tautomer_b": "C=CCNC(O)=C(N)NC(C)=O", "delta_h_a_to_b_kj_per_mol": 108.9, "delta_g_a_to_b_kj_per_mol": 111.3}
{"tautomer_a": "C=CCNC(=O)C(N)NC(C)=O", "tautomer_b": "C=CCN=C(O)C(N)N=C(C)O", "delta_h_a_to_b_kj_per_mol": 96.3, "delta_g_a_to_b_kj_per_mol": 102.2}
{"tautomer_a": "CC(=O)OC(C)CCC#N", "tautomer_b": "C=C(O)OC(C)CCC#N", "delta_h_a_to_b_kj_per_mol": 112.9, "delta_g_a_to_b_kj_per_mol": 111.1}
{"tautomer_a": "CC(=O)OCC(=O)Br", "tautomer_b": "CC(=O)OC=C(O)Br", "delta_h_a_to_b_kj_per_mol": 84.2, "delta_g_a_to_b_kj_per_mol": 83.1}
{"tautomer_a": "CC(=O)OCC(=O)Br", "tautomer_b": "C=C(O)OC=C(O)Br", "delta_h_a_to_b_kj_per_mol": 190.6, "delta_g_a_to_b_kj_per_mol": 192.3}
{"tautomer_a": "CC(=O)OCC(=O)Br", "tautomer_b": "C=C(O)OCC(=O)Br", "delta_h_a_to_b_kj_per_mol": 114.6, "delta_g_a_to_b_kj_per_mol": 116.6}
{"tautomer_a": "CCOCN(C)C(N)(Br)c1nn[nH]n1", "tautomer_b": "CCOCN(C)C(N)(Br)c1nnn[nH]1", "delta_h_a_to_b_kj_per_mol": -12.1, "delta_g_a_to_b_kj_per_mol": -10.6}
{"tautomer_a": "CSCC=CNC(C)=O", "tautomer_b": "CSCC=CN=C(C)O", "delta_h_a_to_b_kj_per_mol": 52.2, "delta_g_a_to_b_kj_per_mol": 51.5}
{"tautomer_a": "CSCC=CNC(C)=O", "tautomer_b": "C=C(O)NC=CCSC", "delta_h_a_to_b_kj_per_mol": 104.4, "delta_g_a_to_b_kj_per_mol": 105.1}
{"tautomer_a": "CSCC=CNC(C)=O", "tautomer_b": "CSCCC=NC(C)=O", "delta_h_a_to_b_kj_per_mol": 38.4, "delta_g_a_to_b_kj_per_mol": 41.1}
{"tautomer_a": "CSCC=CNC(C)=O", "tautomer_b": "C=C(O)N=CCCSC", "delta_h_a_to_b_kj_per_mol": 98.3, "delta_g_a_to_b_kj_per_mol": 99.2}
{"tautomer_a": "CC(C)(CC=O)C1CCCSC1Cl", "tautomer_b": "CC(C)(C=CO)C1CCCSC1Cl", "delta_h_a_to_b_kj_per_mol": 33.0, "delta_g_a_to_b_kj_per_mol": 32.9}
{"tautomer_a": "NCc1nc2ccc(Br)cc2[nH]1", "tautomer_b": "NCc1nc2cc(Br)ccc2[nH]1", "delta_h_a_to_b_kj_per_mol": 0.2, "delta_g_a_to_b_kj_per_mol": 0.6}
{"tautomer_a": "C=COC(C=CN)S(C)(=O)=O", "tautomer_b": "C=COC(CC=N)S(C)(=O)=O", "delta_h_a_to_b_kj_per_mol": 5.9, "delta_g_a_to_b_kj_per_mol": 4.5}
{"tautomer_a": "N#CC1CC(C(N)=O)CCC1CO", "tautomer_b": "N#CC1CC(=C(N)O)CCC1CO", "delta_h_a_to_b_kj_per_mol": 101.5, "delta_g_a_to_b_kj_per_mol": 103.2}
{"tautomer_a": "N#CC1CC(C(N)=O)CCC1CO", "tautomer_b": "N#CC1CC(C(=N)O)CCC1CO", "delta_h_a_to_b_kj_per_mol": 56.1, "delta_g_a_to_b_kj_per_mol": 58.5}
{"tautomer_a": "CC(=O)OCNS(=O)(=O)CC=O", "tautomer_b": "C=C(O)OCNS(=O)(=O)CC=O", "delta_h_a_to_b_kj_per_mol": 118.2, "delta_g_a_to_b_kj_per_mol": 119.5}
{"tautomer_a": "CC(=O)OCNS(=O)(=O)CC=O", "tautomer_b": "CC(=O)OCNS(=O)(=O)C=CO", "delta_h_a_to_b_kj_per_mol": 15.3, "delta_g_a_to_b_kj_per_mol": 16.3}
{"tautomer_a": "CC(=O)OCNS(=O)(=O)CC=O", "tautomer_b": "C=C(O)OCNS(=O)(=O)C=CO", "delta_h_a_to_b_kj_per_mol": 129.0, "delta_g_a_to_b_kj_per_mol": 134.6}